Reaction enthalpies from bond strengths, computed (isolated molecules, 298.15 K, bond dissociation enthalpies in kJ/mol, ±2 kJ/mol)

CC(C(=O)O)c1ccc(Cl)cc1 + O → OO + CC(C=O)c1ccc(Cl)cc1: ΔH 368.2 kJ/mol
  broken: O-C in CC(C(=O)O)c1ccc(Cl)cc1 458.2, O-H in O 496.4
  formed: O-O in OO 209.5, C-H in CC(C=O)c1ccc(Cl)cc1 376.9